**Calculated conformers (gas phase, atoms numbered as in the SMILES, hydrogens last, from a machine-learned potential, ±0.4 kJ/mol)**

**Nc1ccc(/C=C/OCOc2ccccc2)cc1**

{"conformer": "1", "shape": "H19-N1-C2-C3 155°; C4-C5-C6-C7 -154°; C6-C7-O8-C9 12°; C7-O8-C9-O10 -72°; O8-C9-O10-C11 -74°", "energy_above_the_lowest_kj_per_mol": 0.0}
{"conformer": "2", "shape": "H19-N1-C2-C3 -156°; C4-C5-C6-C7 -155°; C6-C7-O8-C9 11°; C7-O8-C9-O10 -72°; O8-C9-O10-C11 -75°", "energy_above_the_lowest_kj_per_mol": 0.0}
{"conformer": "3", "shape": "H19-N1-C2-C3 -27°; C4-C5-C6-C7 -157°; C6-C7-O8-C9 -173°; C7-O8-C9-O10 -65°; O8-C9-O10-C11 -74°", "energy_above_the_lowest_kj_per_mol": 1.8}
{"conformer": "4", "shape": "H19-N1-C2-C3 157°; C4-C5-C6-C7 -7°; C6-C7-O8-C9 172°; C7-O8-C9-O10 -66°; O8-C9-O10-C11 -74°", "energy_above_the_lowest_kj_per_mol": 2.0}
{"conformer": "5", "shape": "H19-N1-C2-C3 27°; C4-C5-C6-C7 -156°; C6-C7-O8-C9 -172°; C7-O8-C9-O10 -64°; O8-C9-O10-C11 -73°", "energy_above_the_lowest_kj_per_mol": 2.1}

**Nc1ccc(/C=C/OCc2ccc(F)cc2)cc1**

{"conformer": "1", "shape": "H19-N1-C2-C3 27°; C4-C5-C6-C7 -153°; C6-C7-O8-C9 4°; C7-O8-C9-C10 -74°; O8-C9-C10-C11 151°", "energy_above_the_lowest_kj_per_mol": 0.0}
{"conformer": "2", "shape": "H19-N1-C2-C3 -27°; C4-C5-C6-C7 -19°; C6-C7-O8-C9 2°; C7-O8-C9-C10 -74°; O8-C9-C10-C11 -31°", "energy_above_the_lowest_kj_per_mol": 1.1}
{"conformer": "3", "shape": "H19-N1-C2-C3 27°; C4-C5-C6-C7 -156°; C6-C7-O8-C9 -1°; C7-O8-C9-C10 -179°; O8-C9-C10-C11 -136°", "energy_above_the_lowest_kj_per_mol": 1.2}
{"conformer": "4", "shape": "H19-N1-C2-C3 28°; C4-C5-C6-C7 -17°; C6-C7-O8-C9 2°; C7-O8-C9-C10 -73°; O8-C9-C10-C11 149°", "energy_above_the_lowest_kj_per_mol": 1.3}
{"conformer": "5", "shape": "H19-N1-C2-C3 29°; C4-C5-C6-C7 -17°; C6-C7-O8-C9 -176°; C7-O8-C9-C10 67°; O8-C9-C10-C11 -139°", "energy_above_the_lowest_kj_per_mol": 5.4}

**Nc1ccc(/C=C\OCc2ccc(F)cc2)cc1**

{"conformer": "1", "shape": "H19-N1-C2-C3 156°; C4-C5-C6-C7 11°; C6-C7-O8-C9 152°; C7-O8-C9-C10 -71°; O8-C9-C10-C11 -24°", "energy_above_the_lowest_kj_per_mol": 0.0}
{"conformer": "2", "shape": "H19-N1-C2-C3 156°; C4-C5-C6-C7 -175°; C6-C7-O8-C9 164°; C7-O8-C9-C10 -70°; O8-C9-C10-C11 -29°", "energy_above_the_lowest_kj_per_mol": 0.4}
{"conformer": "3", "shape": "H19-N1-C2-C3 -157°; C4-C5-C6-C7 3°; C6-C7-O8-C9 169°; C7-O8-C9-C10 -70°; O8-C9-C10-C11 -32°", "energy_above_the_lowest_kj_per_mol": 0.8}
{"conformer": "4", "shape": "H19-N1-C2-C3 -156°; C4-C5-C6-C7 -7°; C6-C7-O8-C9 -175°; C7-O8-C9-C10 173°; O8-C9-C10-C11 -37°", "energy_above_the_lowest_kj_per_mol": 3.4}
{"conformer": "5", "shape": "H19-N1-C2-C3 -156°; C4-C5-C6-C7 1°; C6-C7-O8-C9 178°; C7-O8-C9-C10 -179°; O8-C9-C10-C11 -119°", "energy_above_the_lowest_kj_per_mol": 3.6}

**Nc1ccc(/C=C\OCc2cccs2)cc1**

{"conformer": "1", "shape": "H17-N1-C2-C3 -27°; C4-C5-C6-C7 -179°; C6-C7-O8-C9 179°; C7-O8-C9-C10 66°; O8-C9-C10-C11 -123°", "energy_above_the_lowest_kj_per_mol": 0.0}
{"conformer": "2", "shape": "H17-N1-C2-C3 157°; C4-C5-C6-C7 180°; C6-C7-O8-C9 -162°; C7-O8-C9-C10 68°; O8-C9-C10-C11 -129°", "energy_above_the_lowest_kj_per_mol": 0.1}
{"conformer": "3", "shape": "H17-N1-C2-C3 27°; C4-C5-C6-C7 175°; C6-C7-O8-C9 -157°; C7-O8-C9-C10 73°; O8-C9-C10-C11 18°", "energy_above_the_lowest_kj_per_mol": 1.5}
{"conformer": "4", "shape": "H17-N1-C2-C3 156°; C4-C5-C6-C7 -179°; C6-C7-O8-C9 176°; C7-O8-C9-C10 -70°; O8-C9-C10-C11 -35°", "energy_above_the_lowest_kj_per_mol": 2.7}
{"conformer": "5", "shape": "H17-N1-C2-C3 -27°; C4-C5-C6-C7 -1°; C6-C7-O8-C9 -174°; C7-O8-C9-C10 -66°; O8-C9-C10-C11 -51°", "energy_above_the_lowest_kj_per_mol": 3.2}

**Nc1ccc(CO/C=C/[C@H]2CO2)cc1**

{"conformer": "1", "shape": "H15-N1-C2-C3 156°; C4-C5-C6-O7 -40°; C5-C6-O7-C8 -73°; C6-O7-C8-C9 1°; C8-C9-C10-C11 157°", "energy_above_the_lowest_kj_per_mol": 0.0}
{"conformer": "2", "shape": "H15-N1-C2-C3 26°; C4-C5-C6-O7 -92°; C5-C6-O7-C8 180°; C6-O7-C8-C9 0°; C8-C9-C10-C11 -72°", "energy_above_the_lowest_kj_per_mol": 3.1}
{"conformer": "3", "shape": "H15-N1-C2-C3 -156°; C4-C5-C6-O7 -35°; C5-C6-O7-C8 -72°; C6-O7-C8-C9 1°; C8-C9-C10-C11 -74°", "energy_above_the_lowest_kj_per_mol": 3.4}

**Nc1ccc(CO/C=C\Cl)cc1**

{"conformer": "1", "shape": "H13-N1-C2-C3 156°; C4-C5-C6-O7 -136°; C5-C6-O7-C8 66°; C6-O7-C8-C9 -173°", "energy_above_the_lowest_kj_per_mol": 0.0}
{"conformer": "2", "shape": "H13-N1-C2-C3 28°; C4-C5-C6-O7 127°; C5-C6-O7-C8 -64°; C6-O7-C8-C9 -179°", "energy_above_the_lowest_kj_per_mol": 0.0}
{"conformer": "3", "shape": "H13-N1-C2-C3 156°; C4-C5-C6-O7 -141°; C5-C6-O7-C8 67°; C6-O7-C8-C9 -169°", "energy_above_the_lowest_kj_per_mol": 0.1}
{"conformer": "4", "shape": "H13-N1-C2-C3 -156°; C4-C5-C6-O7 -44°; C5-C6-O7-C8 -66°; C6-O7-C8-C9 170°", "energy_above_the_lowest_kj_per_mol": 0.1}
{"conformer": "5", "shape": "H13-N1-C2-C3 157°; C4-C5-C6-O7 -128°; C5-C6-O7-C8 -174°; C6-O7-C8-C9 177°", "energy_above_the_lowest_kj_per_mol": 4.5}